# Calculated reaction enthalpies from bond strengths (isolated molecules, 298.15 K, bond dissociation enthalpies in kcal/mol, ±0.5 kcal/mol)

CC(CCC#N)C(=O)O + hydrogen peroxide (OO) → CC(O)CCC#N + O=C(O)O; broken C-C in CC(CCC#N)C(=O)O 91.9, O-O in hydrogen peroxide (OO) 50.1; formed C-O in CC(O)CCC#N 96.7, C-O in O=C(O)O 111.2; ΔH 142.0 - 207.9 = -65.9 kcal/mol

NCOC(=O)C(N)C=O + hydrogen fluoride (F) → NC(C=O)C(=O)OCF + ammonia (N); broken C-N in NCOC(=O)C(N)C=O 91.4, F-H in hydrogen fluoride (F) 136.3; formed C-F in NC(C=O)C(=O)OCF 115.0, N-H in ammonia (N) 107.2; ΔH 227.7 - 222.2 = 5.5 kcal/mol